A distorted molecule, calculated positions (Å) and forces (eV/Å, ±0.009). Atoms in the order of the SMILES, hydrogens last

O=C1[C@@H](Cc2ccccc2)CC[C@H]1O

Energy above the relaxed shape: 0.377 eV

Positions:
O1 2.439 0.475 -1.337
C2 1.453 1.101 -1.026
C3 0.060 0.973 -1.621
C4 -0.335 -0.506 -1.785
C5 -0.499 -1.237 -0.479
C6 0.506 -1.806 0.214
C7 0.460 -2.418 1.405
C8 -0.788 -2.485 2.014
C9 -1.896 -1.946 1.370
C10 -1.751 -1.331 0.132
C11 -0.815 1.792 -0.649
C12 0.000 1.896 0.652
C13 1.420 2.074 0.136
O14 2.438 1.831 1.062
H15 0.079 1.420 -2.617
H16 0.433 -0.990 -2.388
H17 -1.271 -0.547 -2.346
H18 1.576 -1.750 -0.302
H19 1.324 -2.846 1.892
H20 -0.898 -2.962 2.978
H21 -2.873 -2.006 1.830
H22 -2.620 -0.923 -0.369
H23 -0.987 2.789 -1.057
H24 -1.787 1.334 -0.483
H25 -0.055 0.963 1.216
H26 -0.324 2.711 1.294
H27 1.515 3.084 -0.292
H28 3.102 1.306 0.599

Forces:
O1 -0.032 0.029 0.001
C2 0.057 -0.026 -0.020
C3 -0.004 -0.002 0.020
C4 0.149 -0.064 0.050
C5 -2.215 0.613 -0.310
C6 5.970 0.401 -3.043
C7 -1.091 -0.832 2.012
C8 -0.150 -0.194 0.427
C9 -0.013 -0.005 0.023
C10 -0.412 0.152 -0.145
C11 0.020 0.000 0.012
C12 -0.010 -0.002 -0.010
C13 -0.006 -0.016 0.025
O14 -0.011 0.014 -0.002
H15 -0.002 -0.006 -0.004
H16 0.018 -0.012 0.002
H17 0.022 -0.019 0.060
H18 -2.241 -0.117 1.080
H19 0.045 0.089 -0.184
H20 -0.056 0.010 0.000
H21 0.016 -0.002 -0.010
H22 -0.053 -0.009 0.032
H23 -0.002 -0.001 0.000
H24 -0.014 -0.005 -0.002
H25 0.001 0.011 -0.004
H26 0.005 0.001 0.001
H27 -0.002 0.005 -0.005
H28 0.011 -0.011 -0.006